# Bond lengths and angles, calculated (gas phase, atoms numbered as in the SMILES, hydrogens last)

## FC(F)(F)c1ccc(C[SiH2][C@@H]2CO2)cc1

{"bond": "F1-C2", "length_angstrom": 1.343}
{"bond": "C2-F3", "length_angstrom": 1.338}
{"bond": "C2-F4", "length_angstrom": 1.338}
{"bond": "C2-C5", "length_angstrom": 1.497}
{"bond": "C5:C6", "length_angstrom": 1.390}
{"bond": "C6:C7", "length_angstrom": 1.389}
{"bond": "C7:C8", "length_angstrom": 1.396}
{"bond": "C8-C9", "length_angstrom": 1.500}
{"bond": "C9-Si10", "length_angstrom": 1.878}
{"bond": "Si10-C11", "length_angstrom": 1.867}
{"bond": "C11-C12", "length_angstrom": 1.471}
{"bond": "C12-O13", "length_angstrom": 1.421}
{"bond": "C8:C14", "length_angstrom": 1.397}
{"bond": "C14:C15", "length_angstrom": 1.388}
{"bond": "C15:C5", "length_angstrom": 1.391}
{"bond": "O13-C11", "length_angstrom": 1.458}

{"angle": "F1-C2-F3", "value_degrees": 106.7}
{"angle": "F1-C2-F4", "value_degrees": 106.6}
{"angle": "F1-C2-C5", "value_degrees": 111.7}
{"angle": "F3-C2-F4", "value_degrees": 107.4}
{"angle": "F3-C2-C5", "value_degrees": 112.1}
{"angle": "F4-C2-C5", "value_degrees": 112.0}
{"angle": "C2-C5-C6", "value_degrees": 120.0}
{"angle": "C2-C5-C15", "value_degrees": 119.8}
{"angle": "C6-C5-C15", "value_degrees": 120.1}
{"angle": "C5-C6-C7", "value_degrees": 119.7}
{"angle": "C6-C7-C8", "value_degrees": 121.0}
{"angle": "C7-C8-C9", "value_degrees": 121.0}
{"angle": "C7-C8-C14", "value_degrees": 118.6}
{"angle": "C9-C8-C14", "value_degrees": 120.4}

## O=C(N[C@@H]1Cc2snc(S)c21)N1CCC[C@@H]2CCCC[C@H]21

{"bond": "O1=C2", "length_angstrom": 1.225}
{"bond": "C2-N3", "length_angstrom": 1.387}
{"bond": "N3-C4", "length_angstrom": 1.446}
{"bond": "C4-C5", "length_angstrom": 1.574}
{"bond": "C5-C6", "length_angstrom": 1.524}
{"bond": "C6:S7", "length_angstrom": 1.697}
{"bond": "S7:N8", "length_angstrom": 1.666}
{"bond": "N8:C9", "length_angstrom": 1.320}
{"bond": "C9-S10", "length_angstrom": 1.752}
{"bond": "C9:C11", "length_angstrom": 1.417}
{"bond": "C2-N12", "length_angstrom": 1.364}
{"bond": "N12-C13", "length_angstrom": 1.454}
{"bond": "C13-C14", "length_angstrom": 1.531}
{"bond": "C14-C15", "length_angstrom": 1.541}
{"bond": "C15-C16", "length_angstrom": 1.521}
{"bond": "C16-C17", "length_angstrom": 1.524}
{"bond": "C17-C18", "length_angstrom": 1.527}
{"bond": "C18-C19", "length_angstrom": 1.527}
{"bond": "C19-C20", "length_angstrom": 1.526}
{"bond": "C20-C21", "length_angstrom": 1.523}
{"bond": "C11-C4", "length_angstrom": 1.519}
{"bond": "C21-N12", "length_angstrom": 1.468}
{"bond": "C11:C6", "length_angstrom": 1.360}
{"bond": "C21-C16", "length_angstrom": 1.527}

{"angle": "O1-C2-N3", "value_degrees": 120.1}
{"angle": "O1-C2-N12", "value_degrees": 122.6}
{"angle": "N3-C2-N12", "value_degrees": 117.3}
{"angle": "C2-N3-C4", "value_degrees": 115.8}
{"angle": "N3-C4-C5", "value_degrees": 115.1}
{"angle": "N3-C4-C11", "value_degrees": 113.9}
{"angle": "C5-C4-C11", "value_degrees": 86.4}
{"angle": "C4-C5-C6", "value_degrees": 85.5}
{"angle": "C5-C6-S7", "value_degrees": 156.2}
{"angle": "C5-C6-C11", "value_degrees": 94.3}
{"angle": "S7-C6-C11", "value_degrees": 109.5}
{"angle": "C6-S7-N8", "value_degrees": 93.8}
{"angle": "S7-N8-C9", "value_degrees": 111.1}
{"angle": "N8-C9-S10", "value_degrees": 121.9}

## CCOC(=O)[C@@H](O)F

{"bond": "C1-C2", "length_angstrom": 1.505}
{"bond": "C2-O3", "length_angstrom": 1.446}
{"bond": "O3-C4", "length_angstrom": 1.322}
{"bond": "C4=O5", "length_angstrom": 1.205}
{"bond": "C4-C6", "length_angstrom": 1.527}
{"bond": "C6-O7", "length_angstrom": 1.358}
{"bond": "C6-F8", "length_angstrom": 1.387}

{"angle": "C1-C2-O3", "value_degrees": 107.1}
{"angle": "C2-O3-C4", "value_degrees": 115.2}
{"angle": "O3-C4-O5", "value_degrees": 126.0}
{"angle": "O3-C4-C6", "value_degrees": 112.2}
{"angle": "O5-C4-C6", "value_degrees": 121.7}
{"angle": "C4-C6-O7", "value_degrees": 110.4}
{"angle": "C4-C6-F8", "value_degrees": 105.3}
{"angle": "O7-C6-F8", "value_degrees": 111.2}